**Enthalpies of isomers (computed, gas phase, 298.15 K)**

**C14H26N2OS2 (±0.3 kcal/mol)**

| isomer | ΔH relative to the lowest isomer listed (kcal/mol) |
| --- | --- |
| C[C@@]1(O[C@]23CCSC[C@]2(S)CCN3)CCCNCC1 | 0.0 |
| C[C@@]1(O[C@]23CCSC[C@@]2(S)CCN3)CCCNCC1 | 0.2 |
| C[C@@]1(O[C@@]23CCSC[C@@]2(S)CCN3)CCCNCC1 | 0.9 |
| C[C@@]1(O[C@@]23CCSC[C@]2(S)CCN3)CCCNCC1 | 1.1 |

**C10H6FN5O2S (±0.8 kcal/mol)**

| isomer | ΔH relative to the lowest isomer listed (kcal/mol) |
| --- | --- |
| N#Cc1cccnc1NS(=O)(=O)c1cncc(F)n1 | 0.0 |
| O=[N+]([O-])[C@@H]1Sc2c(Cc3cnccn3)nnc(F)c21 | 91.9 |

**C19H27ClN2OS (±0.3 kcal/mol)**

| isomer | ΔH relative to the lowest isomer listed (kcal/mol) |
| --- | --- |
| CC(C)[C@@]12CCN[C@@H]1NCS[C@@H]2Oc1ccc2c(c1)C[C@@H](Cl)CC2 | 0.0 |
| CC(C)[C@@]12CCN[C@@H]1NCS[C@H]2Oc1ccc2c(c1)C[C@@H](Cl)CC2 | 0.2 |
| CC(C)[C@@]12CCN[C@@H]1NCS[C@H]2Oc1ccc2c(c1)C[C@H](Cl)CC2 | 0.5 |
| CC(C)[C@@]12CCN[C@@H]1NCS[C@@H]2Oc1ccc2c(c1)C[C@H](Cl)CC2 | 1.1 |

**C7H13BO4S (±0.2 kcal/mol)**

| isomer | ΔH relative to the lowest isomer listed (kcal/mol) |
| --- | --- |
| CC[C@@H]1[C@@H](B(O)O)CS[C@H]1C(=O)O | 0.0 |
| CC[C@@H]1[C@H](B(O)O)CS[C@H]1C(=O)O | 0.2 |
| CC[C@@H]1[C@@H](B(O)O)CS[C@@H]1C(=O)O | 0.9 |
| CC[C@H]1[C@@H](B(O)O)CS[C@H]1C(=O)O | 1.7 |

**C8H13F3O4 (±0.7 kcal/mol)**

| isomer | ΔH relative to the lowest isomer listed (kcal/mol) |
| --- | --- |
| CC(C)(C)COC(=O)OCOC(F)(F)F | 0.0 |
| C[C@@H](CCCO)OC(=O)COC(F)(F)F | 10.4 |

**C15H22ClN3S (±0.3 kcal/mol)**

| isomer | ΔH relative to the lowest isomer listed (kcal/mol) |
| --- | --- |
| CC(C)(C)c1ccnc(NC[C@@]2(Cl)C[C@H]3CS[C@H]3C2)n1 | 0.0 |
| CC(C)(C)c1ccnc(NC[C@@]2(Cl)C[C@@H]3CS[C@@H]3C2)n1 | 0.6 |
| CC(C)(C)c1ccnc(NC[C@@]2(Cl)C[C@H]3CS[C@@H]3C2)n1 | 18.6 |

**C11H14N2O2 (±0.2 kcal/mol)**

| isomer | ΔH relative to the lowest isomer listed (kcal/mol) |
| --- | --- |
| CO/C(Cc1ccncc1)=N/CC(C)=O | 0.0 |
| CO/C(Cc1ccncc1)=N\CC(C)=O | 3.3 |

**C10H11NO3 (±0.6 kcal/mol)**

| isomer | ΔH relative to the lowest isomer listed (kcal/mol) |
| --- | --- |
| COC(=O)c1cc(C)ccc1C(N)=O | 0.0 |
| CC(=O)c1cccc(C(=O)O)c1CN | 5.4 |
| COc1ncccc1C(=O)CC(C)=O | 27.7 |